# Conformers, computed (gas phase, atoms numbered as in the SMILES, hydrogens last, machine-learned potential, ±0.4 kJ/mol)

## CC(=O)NCS(=O)(=O)NCC(F)(F)F

| conformer | shape | energy above the lowest (kJ/mol) |
| --- | --- | --- |
| 1 | C1-C2-N4-C5 174°; C2-N4-C5-S6 -91°; N4-C5-S6-O7 -47°; C5-S6-N9-C10 68°; S6-N9-C10-C11 147° | 0.0 |
| 2 | C1-C2-N4-C5 177°; C2-N4-C5-S6 -94°; N4-C5-S6-O7 -179°; C5-S6-N9-C10 -81°; S6-N9-C10-C11 -135° | 4.5 |
| 3 | C1-C2-N4-C5 169°; C2-N4-C5-S6 -93°; N4-C5-S6-O7 -60°; C5-S6-N9-C10 83°; S6-N9-C10-C11 179° | 5.0 |
| 4 | C1-C2-N4-C5 177°; C2-N4-C5-S6 -96°; N4-C5-S6-O7 -59°; C5-S6-N9-C10 -131°; S6-N9-C10-C11 115° | 6.5 |
| 5 | C1-C2-N4-C5 167°; C2-N4-C5-S6 -77°; N4-C5-S6-O7 -120°; C5-S6-N9-C10 -86°; S6-N9-C10-C11 150° | 10.4 |

## COc1ccc([C@@H](N)C(=O)NCC2CC2)cc1

| conformer | shape | energy above the lowest (kJ/mol) |
| --- | --- | --- |
| 1 | C1-O2-C3-C4 -179°; C5-C6-C7-N8 -29°; C6-C7-N8-H24 -50°; C6-C7-C9-O10 80°; C7-C9-N11-C12 169° | 0.0 |
| 2 | C1-O2-C3-C4 0°; C5-C6-C7-N8 155°; C6-C7-N8-H24 -169°; C6-C7-C9-O10 79°; C7-C9-N11-C12 167° | 1.5 |
| 3 | C1-O2-C3-C4 180°; C5-C6-C7-N8 157°; C6-C7-N8-H24 -49°; C6-C7-C9-O10 82°; C7-C9-N11-C12 180° | 3.4 |
| 4 | C1-O2-C3-C4 178°; C5-C6-C7-N8 156°; C6-C7-N8-H24 -49°; C6-C7-C9-O10 82°; C7-C9-N11-C12 178° | 3.5 |
| 5 | C1-O2-C3-C4 0°; C5-C6-C7-N8 156°; C6-C7-N8-H24 -167°; C6-C7-C9-O10 80°; C7-C9-N11-C12 175° | 4.6 |

## O=C(/C=C/CO)C[N+](=O)[O-]

| conformer | shape | energy above the lowest (kJ/mol) |
| --- | --- | --- |
| 1 | O1-C2-C3-C4 -6°; C3-C4-C5-O6 1°; C4-C5-O6-H15 71°; O1-C2-C7-N8 153°; C2-C7-N8-O9 -69° | 0.0 |
| 2 | O1-C2-C3-C4 168°; C3-C4-C5-O6 2°; C4-C5-O6-H15 -177°; O1-C2-C7-N8 125°; C2-C7-N8-O9 -54° | 1.9 |
| 3 | O1-C2-C3-C4 180°; C3-C4-C5-O6 0°; C4-C5-O6-H15 179°; O1-C2-C7-N8 0°; C2-C7-N8-O9 -90° | 3.5 |
| 4 | O1-C2-C3-C4 178°; C3-C4-C5-O6 2°; C4-C5-O6-H15 71°; O1-C2-C7-N8 1°; C2-C7-N8-O9 88° | 3.5 |

17
O=C(/C=C/CO)C[N+](=O)[O-] conformer 1, 0.0 kJ/mol
O 0.6590 -1.1261 2.0845
C 0.6601 -0.2205 1.2811
C -0.2662 -0.1287 0.1353
C -1.0999 -1.1377 -0.1301
C -2.0678 -1.1575 -1.2662
O -2.0216 -0.0152 -2.0898
C 1.6492 0.9230 1.5013
N 2.0079 1.5876 0.2215
O 2.6829 0.9329 -0.5586
O 1.5786 2.7128 0.0182
H -0.2657 0.7638 -0.4757
H -1.0779 -2.0112 0.5128
H -1.9161 -2.0754 -1.8435
H -3.0815 -1.2074 -0.8659
H -1.2086 -0.0382 -2.5986
H 2.5604 0.5197 1.9289
H 1.2071 1.6782 2.1449

17
O=C(/C=C/CO)C[N+](=O)[O-] conformer 2, 1.9 kJ/mol
O -1.6455 -0.2391 2.3401
C -1.0420 0.1355 1.3586
C -0.3324 -0.8022 0.4773
C 0.1537 -0.4692 -0.7228
C 0.8478 -1.4238 -1.6313
O 0.8712 -2.7079 -1.0483
C -1.0687 1.6249 1.0105
N 0.3119 2.1815 0.8950
O 1.0492 2.0061 1.8490
O 0.6077 2.7724 -0.1338
H -0.2529 -1.8152 0.8443
H 0.0695 0.5418 -1.1049
H 0.3267 -1.4328 -2.5949
H 1.8607 -1.0486 -1.8136
H 1.3617 -3.2946 -1.6247
H -1.5478 2.1494 1.8305
H -1.5709 1.8219 0.0689

17
O=C(/C=C/CO)C[N+](=O)[O-] conformer 3, 3.5 kJ/mol
O 1.3301 0.0105 -2.1434
C 0.8735 0.1440 -1.0323
C -0.4057 -0.4672 -0.6356
C -0.9417 -0.3480 0.5824
C -2.2350 -0.9659 0.9899
O -2.7876 -1.6694 -0.0996
C 1.6185 0.9662 0.0199
N 2.8694 1.4914 -0.5778
O 3.8634 0.7915 -0.4837
O 2.8031 2.5738 -1.1352
H -0.9041 -1.0366 -1.4069
H -0.4441 0.2220 1.3589
H -2.0507 -1.6299 1.8417
H -2.9078 -0.1735 1.3363
H -3.6065 -2.0774 0.1836
H 1.8990 0.3480 0.8679
H 1.0262 1.8207 0.3339

17
O=C(/C=C/CO)C[N+](=O)[O-] conformer 4, 3.5 kJ/mol
O 1.9810 1.4763 -0.0910
C 1.0398 0.7718 0.1890
C 0.0960 0.2918 -0.8348
C -0.9406 -0.5127 -0.5836
C -1.8904 -1.0137 -1.6268
O -1.5842 -0.5975 -2.9356
C 0.7906 0.3426 1.6337
N 1.8358 0.9386 2.4999
O 1.6115 2.0484 2.9515
O 2.8469 0.2809 2.6777
H 0.2956 0.6466 -1.8367
H -1.1451 -0.8538 0.4260
H -1.9505 -2.1047 -1.5554
H -2.8886 -0.6320 -1.4091
H -0.7917 -1.0532 -3.2253
H -0.1702 0.7069 1.9861
H 0.8641 -0.7364 1.7344

## O=C(/C=C\CO)C[N+](=O)[O-]

| conformer | shape | energy above the lowest (kJ/mol) |
| --- | --- | --- |
| 1 | O1-C2-C3-C4 -20°; C3-C4-C5-O6 74°; C4-C5-O6-H15 -73°; O1-C2-C7-N8 157°; C2-C7-N8-O9 -74°; hydrogen bond O6-H···O1 2.03 Å | 0.0 |
| 2 | O1-C2-C3-C4 3°; C3-C4-C5-O6 177°; C4-C5-O6-H15 179°; O1-C2-C7-N8 -150°; C2-C7-N8-O9 -104° | 1.2 |

17
O=C(/C=C\CO)C[N+](=O)[O-] conformer 1, 0.0 kJ/mol
O -1.3600 -0.8760 0.3728
C -0.2560 -0.7526 -0.1227
C 0.7252 0.2666 0.2730
C 0.3938 1.3941 0.9218
C -0.9988 1.7876 1.3459
O -1.4524 1.0318 2.4508
C 0.1385 -1.7663 -1.1929
N 1.1926 -1.2361 -2.0957
O 0.8417 -0.3913 -2.9037
O 2.3329 -1.6476 -1.9436
H 1.7561 0.0942 -0.0074
H 1.1976 2.0792 1.1621
H -1.6803 1.6873 0.4970
H -1.0007 2.8273 1.6616
H -1.6318 0.1524 2.1006
H 0.5345 -2.6614 -0.7213
H -0.7331 -1.9895 -1.7982

17
O=C(/C=C\CO)C[N+](=O)[O-] conformer 2, 1.2 kJ/mol
O -0.4705 -1.5754 -0.3653
C 0.3825 -0.7156 -0.4557
C 0.1737 0.6852 -0.0732
C -0.9769 1.1133 0.4680
C -2.1828 0.2903 0.7726
O -3.1223 1.1594 1.3871
C 1.7289 -1.1132 -1.0595
N 2.8402 -0.2983 -0.5032
O 3.3076 0.5861 -1.2056
O 3.1803 -0.5513 0.6417
H 0.9768 1.3890 -0.2423
H -1.0747 2.1608 0.7255
H -1.9133 -0.5430 1.4261
H -2.5781 -0.1457 -0.1486
H -3.9134 0.6565 1.5832
H 1.9269 -2.1512 -0.8177
H 1.7151 -0.9468 -2.1330

## C#CCSc1snc(Br)c1F

| conformer | shape | energy above the lowest (kJ/mol) |
| --- | --- | --- |
| 1 | C2-C3-S4-C5 -58°; C3-S4-C5-S6 115° | 0.0 |
| 2 | C2-C3-S4-C5 56°; C3-S4-C5-S6 86° | 1.6 |
| 3 | C2-C3-S4-C5 180°; C3-S4-C5-S6 -180° | 11.5 |

14
C#CCSc1snc(Br)c1F conformer 1, 0.0 kJ/mol
C -2.0579 1.8483 0.1192
C -1.9956 0.6623 0.3206
C -1.8583 -0.7637 0.5573
S -0.4519 -1.1607 1.6559
C 0.8314 -0.4297 0.7355
S 1.7524 0.9033 1.2788
N 2.7151 1.0049 -0.0533
C 2.3517 0.0885 -0.9143
Br 3.2084 -0.0869 -2.5640
C 1.2905 -0.7552 -0.5127
F 0.8046 -1.7331 -1.2623
H -2.1272 2.8927 -0.0593
H -2.7283 -1.1644 1.0760
H -1.7348 -1.3065 -0.3774

14
C#CCSc1snc(Br)c1F conformer 2, 1.6 kJ/mol
C -1.4831 0.1093 2.0588
C -1.5441 -0.6676 1.1402
C -1.5691 -1.5837 0.0145
S -1.1441 -0.7748 -1.5705
C 0.4138 -0.1200 -1.1489
S 1.8900 -0.9802 -1.2669
N 2.8476 0.2430 -0.7182
C 2.1014 1.2837 -0.4536
Br 2.8458 2.8707 0.1890
C 0.7108 1.1320 -0.6812
F -0.1644 2.0946 -0.4650
H -1.4426 0.7918 2.8713
H -0.8911 -2.4187 0.1779
H -2.5709 -1.9799 -0.1475

14
C#CCSc1snc(Br)c1F conformer 3, 11.5 kJ/mol
C -2.7618 3.0137 0.4873
C -1.9603 2.1783 0.1565
C -0.9927 1.1559 -0.2078
S -0.4757 0.3470 1.3444
C 0.6567 -0.8462 0.7759
S 1.4333 -1.8989 1.8937
N 2.3193 -2.7327 0.7750
C 2.0546 -2.2518 -0.4075
Br 2.8673 -2.9433 -1.9399
C 1.1238 -1.1852 -0.4660
F 0.7715 -0.6077 -1.6138
H -3.4696 3.7548 0.7655
H -0.1266 1.5971 -0.6938
H -1.4399 0.4189 -0.8695

## CC(=O)O[C@@H](CCl)Cc1cccs1

| conformer | shape | energy above the lowest (kJ/mol) |
| --- | --- | --- |
| 1 | C1-C2-O4-C5 180°; C2-O4-C5-C6 76°; O4-C5-C6-Cl7 61°; O4-C5-C8-C9 178°; C5-C8-C9-C10 102° | 0.0 |
| 2 | C1-C2-O4-C5 180°; C2-O4-C5-C6 81°; O4-C5-C6-Cl7 -178°; O4-C5-C8-C9 -66°; C5-C8-C9-C10 -102° | 1.4 |
| 3 | C1-C2-O4-C5 179°; C2-O4-C5-C6 154°; O4-C5-C6-Cl7 65°; O4-C5-C8-C9 -180°; C5-C8-C9-C10 102° | 1.5 |
| 4 | C1-C2-O4-C5 -179°; C2-O4-C5-C6 76°; O4-C5-C6-Cl7 61°; O4-C5-C8-C9 177°; C5-C8-C9-C10 -75° | 2.1 |
| 5 | C1-C2-O4-C5 175°; C2-O4-C5-C6 87°; O4-C5-C6-Cl7 -176°; O4-C5-C8-C9 69°; C5-C8-C9-C10 113° | 2.6 |